Interaction energies, calculated (isolated molecules, molecules kept rigid in the shapes that they have in contact, zero with the same shapes far apart, ±0.1 kcal/mol):

CC(=O)O (acetic acid) and N#N (nitrogen), H···N

distance (Å): energy (kcal/mol)
1.86: -0.4
2.06: -1.6
2.26: -1.9
2.46: -1.7
2.66: -1.5
2.96: -1.1
3.26: -0.8
3.76: -0.4
4.26: -0.2
5.26: -0.1
6.26: 0.0
8.26: 0.0

CSSCC#N and c1cnc[nH]1, C···N

2.70: -5.5
2.90: -8.6
3.10: -9.4
3.30: -9.0
3.50: -8.1
3.80: -6.6
4.10: -5.3
4.60: -3.6
5.10: -2.5
6.10: -1.3
7.10: -0.8
9.10: -0.3

N/C=C/O and Cl (hydrogen chloride), N···H

1.38: -3.3
1.58: -7.9
1.78: -8.9
1.98: -8.3
2.18: -7.2
2.48: -5.4
2.78: -4.0
3.28: -2.3
3.78: -1.4
4.78: -0.6
5.78: -0.3
7.78: -0.1

CCl (chloromethane) and Clc1ccccc1 (chlorobenzene), Cl···C

3.29: -1.5
3.49: -2.9
3.69: -3.2
3.89: -3.0
4.09: -2.6
4.39: -2.1
4.69: -1.6
5.19: -1.0
5.69: -0.6
6.69: -0.3
7.69: -0.2
9.69: -0.1

C/C(Br)=C/C=O and CF (fluoromethane), O···C

3.07: -1.8
3.27: -3.7
3.47: -4.1
3.67: -3.9
3.87: -3.4
4.17: -2.7
4.47: -2.1
4.97: -1.4
5.47: -1.0
6.47: -0.5
7.47: -0.3
9.47: -0.1

FC(F)CC=S and Cl (hydrogen chloride), S···H

1.99: -2.3
2.19: -4.4
2.39: -4.9
2.59: -4.6
2.79: -4.0
3.09: -3.0
3.39: -2.1
3.89: -1.1
4.39: -0.5
5.39: -0.1
6.39: 0.0
8.39: 0.0